Calculated proton affinities (isolated molecules, 298.15 K, ±0.5 kcal/mol)

O=[N+]([O-])CN=CCO

| ion formed | atom | proton affinity (kcal/mol) |
| --- | --- | --- |
| O=[N+]([O-])C[NH+]=CCO | N | 209.2 |

O=[N+]([O-])c1ccc(C=NCC2CC2)cc1

| ion formed | atom | proton affinity (kcal/mol) |
| --- | --- | --- |
| O=[N+]([O-])c1ccc(C=[NH+]CC2CC2)cc1 | N | 221.9 |

OCC=NCC(F)F

| ion formed | atom | proton affinity (kcal/mol) |
| --- | --- | --- |
| OCC=[NH+]CC(F)F | N | 218.5 |

OCC=NCO

| ion formed | atom | proton affinity (kcal/mol) |
| --- | --- | --- |
| OCC=[NH+]CO | N | 222.4 |
| OCC=NC[OH2+] | O | 195.1 |